Computed effects of one substituent (gas phase, 298.15 K, ±0.5 kcal/mol)

Addition of hydrogen cyanide to the carbonyl group with C#N

substituent: molecule; product; reaction enthalpy (kcal/mol)
acetamido: CC(=O)NCC(=O)CO; CC(=O)NCC(O)(C#N)CO; -15.9
2-thienyl: O=C(CO)Cc1cccs1; N#CC(O)(CO)Cc1cccs1; -12.7
4-methoxyphenyl: COc1ccc(CC(=O)CO)cc1; COc1ccc(CC(O)(C#N)CO)cc1; -12.3
methoxy: COCC(=O)CO; COCC(O)(C#N)CO; -11.8
4-aminophenyl: Nc1ccc(CC(=O)CO)cc1; N#CC(O)(CO)Cc1ccc(N)cc1; -11.8
4-pyridyl: O=C(CO)Cc1ccncc1; N#CC(O)(CO)Cc1ccncc1; -11.7
fluoromethyl: O=C(CO)CCF; N#CC(O)(CO)CCF; -11.6
silyl: O=C(CO)C[SiH3]; N#CC(O)(CO)C[SiH3]; -9.0

Bond dissociation enthalpy

substituent: molecule; product; bond dissociation enthalpy (kcal/mol)
H: COc1ncccn1; COc1n[c]ccn1 + [H]; 106.4
tert-butyl: COc1nccc(C(C)(C)C)n1; COc1n[c]cc(C(C)(C)C)n1 + [H]; 106.5
ethyl: CCc1ccnc(OC)n1; CCc1c[c]nc(OC)n1 + [H]; 106.5
phenyl: COc1nccc(-c2ccccc2)n1; COc1n[c]cc(-c2ccccc2)n1 + [H]; 106.9
methoxycarbonyl: COC(=O)c1ccnc(OC)n1; COC(=O)c1c[c]nc(OC)n1 + [H]; 107.0
cyanomethyl: COc1nccc(CC#N)n1; COc1n[c]cc(CC#N)n1 + [H]; 107.4
methylthio: COc1nccc(SC)n1; COc1n[c]cc(SC)n1 + [H]; 107.5
carboxy: COc1nccc(C(=O)O)n1; COc1n[c]cc(C(=O)O)n1 + [H]; 108.0

methylsulfonyl: CC(CCN)S(C)(=O)=O; CC([CH]CN)S(C)(=O)=O + [H]; 96.9
dimethylphosphoryl: CC(CCN)P(C)(C)=O; CC([CH]CN)P(C)(C)=O + [H]; 97.2
ethyl: CCC(C)CCN; CCC(C)[CH]CN + [H]; 99.3
methyl: CC(C)CCN; CC(C)[CH]CN + [H]; 99.4
cyclopropyl: CC(CCN)C1CC1; CC([CH]CN)C1CC1 + [H]; 99.9
acetyl: CC(=O)C(C)CCN; CC(=O)C(C)[CH]CN + [H]; 100.2
cyano: CC(C#N)CCN; CC(C#N)[CH]CN + [H]; 101.0
acetoxy: CC(=O)OC(C)CCN; CC(=O)OC(C)[CH]CN + [H]; 101.4